## Computed electron affinities of radicals (isolated molecules, 298.15 K, from a machine-learned potential, ±0.03 eV)

radical: anion | electron affinity (eV)
O[N]CC1CCCC1: O[N-]CC1CCCC1 | 0.326
[O]NCC1CCCC1: [O-]NCC1CCCC1 | 0.548
CC(=O)N[CH]C(=O)OCc1cccs1: CC(=O)N[CH-]C(=O)OCc1cccs1 | 1.821
[CH2]C(=O)NCC(=O)OCc1cccs1: [CH2-]C(=O)NCC(=O)OCc1cccs1 | 1.946
[CH2]S(=O)(=O)c1ccc2cccc(CC)c2c1: [CH2-]S(=O)(=O)c1ccc2cccc(CC)c2c1 | 2.451
O=C([CH]CO)c1cccc(-c2ccccc2)c1: O=C([CH-]CO)c1cccc(-c2ccccc2)c1 | 2.460
[CH2]S(=O)(=O)c1ccc2ccc(Br)cc2n1: [CH2-]S(=O)(=O)c1ccc2ccc(Br)cc2n1 | 2.549
[CH2]C(=O)OC(O)(O)CCF: [CH2-]C(=O)OC(O)(O)CCF | 2.639
[O]CCC(=O)c1cccc(-c2ccccc2)c1: O=C(CC[O-])c1cccc(-c2ccccc2)c1 | 2.649
CC(C)(C[O])[N+](=O)[O-]: CC(C)(C[O-])[N+](=O)[O-] | 2.664
CC(=O)[N]CC(=O)OCc1cccs1: CC(=O)[N-]CC(=O)OCc1cccs1 | 2.932
[CH2]S(=O)(=O)C(=S)CCC#N: [CH2-]S(=O)(=O)C(=S)CCC#N | 3.002
O=C([N]c1ccns1)C1CC(CSc2ccccc2)OCC1Cl: O=C([N-]c1ccns1)C1CC(CSc2ccccc2)OCC1Cl | 3.561